Computed geometry (gas phase, Å, at the energy minimum)

36
C12H19BrO4
C -1.19 -1.42 -0.01
C -0.20 2.21 -1.06
O 0.43 -3.19 -0.54
H 2.22 1.16 -0.25
H 0.07 0.31 1.73
C -0.27 -0.22 -0.33
C 3.47 -2.25 0.53
H 0.37 -0.50 -1.18
C 0.68 0.13 0.85
H -2.23 -1.15 -0.25
H -1.17 -1.63 1.05
H -0.01 2.82 1.01
H -1.63 -3.44 -0.58
H -4.01 1.30 -0.93
H -3.11 2.78 -1.22
H 2.95 -3.14 0.18
H 0.46 1.98 -1.90
H -0.80 3.07 -1.36
C 1.55 -1.07 1.14
H -0.90 -2.48 -1.87
H -3.99 2.55 0.32
H 4.35 -2.06 -0.08
O 1.28 -1.93 1.94
Br 2.61 1.82 2.08
H 3.74 -2.36 1.57
O -2.13 1.20 1.36
C -1.09 0.99 -0.80
C -3.40 2.06 -0.45
C 0.64 2.56 0.17
O 2.63 -1.10 0.36
H 1.27 3.42 -0.04
H 0.53 -3.27 0.42
C 1.50 1.37 0.53
C -2.20 1.40 0.16
C -0.87 -2.68 -0.80
H -1.58 0.72 -1.74
SMILES: COC(=O)[C@@H]1[C@@H](CCO)[C@@H](C(C)=O)CC[C@H]1Br

36
C12H19BrO4
H -0.40 -2.37 -2.54
C -0.83 0.44 2.02
H 1.67 0.66 1.53
H -1.11 1.32 4.48
H -2.48 0.19 4.76
H -2.27 -1.73 1.27
C 1.57 -0.48 -2.32
C 2.18 1.87 -0.15
C -1.44 -2.24 -0.67
C -1.73 -1.26 0.45
H 0.61 2.68 0.67
H 3.06 2.23 0.38
C 0.69 -1.05 -1.22
C -1.95 0.80 4.03
H -0.89 -3.08 -0.22
Br -3.00 0.11 -0.19
C -0.62 -1.62 -1.78
H 2.55 -0.19 0.28
H 0.09 -1.38 1.49
H 1.26 -1.87 -0.77
H 2.46 1.76 -1.20
O -0.59 1.63 1.96
C -0.46 -0.59 0.97
H -2.62 1.52 3.58
C 0.96 0.54 -3.25
O -1.49 -0.12 3.03
O 2.72 -0.85 -2.43
C 1.75 0.54 0.45
H -2.38 -2.65 -1.05
H -0.12 0.84 -0.57
C 0.43 0.00 -0.13
H -1.20 -0.83 -2.26
O 1.14 2.84 -0.12
H 0.38 1.28 -2.70
H 1.76 1.02 -3.81
H 0.29 0.04 -3.94
SMILES: COC(=O)[C@@H]1[C@@H](CCO)[C@H](C(C)=O)CC[C@@H]1Br

36
C12H19BrO4
C 1.30 0.81 -0.05
Br -2.99 1.96 -1.67
C -1.15 0.29 -0.28
C 2.55 0.72 0.80
O -2.77 -1.43 -0.23
O -2.82 0.08 1.43
H -4.74 -1.34 0.42
H -0.48 3.53 -1.27
C 0.36 -1.35 0.97
H 1.23 -1.41 1.62
H -4.16 -2.89 -0.26
H -3.68 -2.38 1.39
C 3.85 0.55 0.07
H 1.92 -2.70 -1.51
C -0.25 2.48 -1.14
C 0.55 -2.32 -0.18
H -0.09 0.64 1.55
O 2.50 0.82 2.01
H -0.49 -1.71 1.56
C 0.99 2.30 -0.27
H -0.29 -2.27 -0.88
C 0.11 0.12 0.61
H 1.84 2.80 -0.75
H 1.51 0.35 -1.02
H -1.72 2.24 0.43
H 4.69 0.65 0.75
C -3.92 -2.05 0.38
H 0.58 -3.34 0.23
C -1.42 1.77 -0.51
H 3.85 -0.45 -0.38
H 3.93 1.27 -0.74
H -1.00 -0.20 -1.24
O 1.77 -2.03 -0.84
H 0.84 2.77 0.70
H -0.07 2.06 -2.14
C -2.34 -0.34 0.41
SMILES: COC(=O)[C@@H]1[C@@H](CCO)[C@H](C(C)=O)CC[C@H]1Br